Electron affinities of radicals (computed, gas phase, 298.15 K, ±0.7 kcal/mol)

| radical | anion | electron affinity (kcal/mol) |
| --- | --- | --- |
| CC(C)c1nc(C=COC(F)(F)F)nnc1[S] | CC(C)c1nc(C=COC(F)(F)F)nnc1[S-] | 77.1 |
| [CH2]S(=O)(=O)c1cc(C(N)=O)c(NOC(F)(F)F)c(C(C)C)n1 | [CH2-]S(=O)(=O)c1cc(C(N)=O)c(NOC(F)(F)F)c(C(C)C)n1 | 64.8 |
| CC(C)c1nc(S(C)(=O)=O)cc(C([NH])=O)c1NOC(F)(F)F | CC(C)c1nc(S(C)(=O)=O)cc(C([NH-])=O)c1NOC(F)(F)F | 98.5 |
| CC(C)c1nc(S(C)(=O)=O)cc(C(N)=O)c1[N]OC(F)(F)F | CC(C)c1nc(S(C)(=O)=O)cc(C(N)=O)c1[N-]OC(F)(F)F | 76.4 |
| CC(C)c1ncc(CC[C](C=O)c2cccc3c2CCC3)s1 | CC(C)c1ncc(CC[C-](C=O)c2cccc3c2CCC3)s1 | 51.8 |
| CC(C)c1nccc(C(=O)[N]c2nccc3c(C#N)cccc23)n1 | CC(C)c1nccc(C(=O)[N-]c2nccc3c(C#N)cccc23)n1 | 80.4 |
| CC(C)c1nccc(C([O])F)c1S(=O)(=O)CN | CC(C)c1nccc(C([O-])F)c1S(=O)(=O)CN | 80.9 |
| CC(C)c1nccc(C(O)F)c1S(=O)(=O)[CH]N | CC(C)c1nccc(C(O)F)c1S(=O)(=O)[CH-]N | 49.5 |
| CC(C)c1ncn(C(=O)C([O])C(Br)c2ccc3scnc3c2)n1 | CC(C)c1ncn(C(=O)C([O-])C(Br)c2ccc3scnc3c2)n1 | 76.8 |
| CC(C)C1=NC=N[N]1 | CC(C)c1ncn[n-]1 | 75.4 |